One bond to hydrogen stretched or pressed: calculated positions (bohr) and forces (hartree/bohr, ±0.00018); atoms in the order of the SMILES, hydrogens last

molecule	bond	relaxed length (bohr)	length (bohr)	force on H, away from its neighbour (hartree/bohr)	energy above the relaxed shape (hartree)
C=C[C@H](F)S/C=C/C(N)=O	C1–H11	2.040	2.447	-0.0829	0.0206
C=C(/C=C\c1ccc(N)cc1)CF	N9–H21	1.900	1.748	0.0928	0.0065

# C=C[C@H](F)S/C=C/C(N)=O

C1: at (-4.193, -3.429, -1.539); force (-0.0401, 0.0306, 0.0539)
C2: at (-1.943, -4.438, -1.047); force (-0.0036, 0.0025, 0.0039)
C3: at (-0.774, -4.473, 1.516); force (-0.0002, 0.0000, 0.0010)
F4: at (-2.458, -3.608, 3.303); force (0.0011, -0.0005, 0.0005)
S5: at (2.149, -2.702, 1.682); force (0.0003, -0.0001, 0.0001)
C6: at (1.163, 0.202, 0.521); force (-0.0002, 0.0004, -0.0003)
C7: at (2.572, 2.297, 0.612); force (-0.0006, 0.0000, -0.0001)
C8: at (1.532, 4.657, -0.490); force (-0.0008, 0.0001, -0.0003)
N9: at (3.061, 6.717, -0.249); force (0.0000, 0.0001, 0.0000)
O10: at (-0.505, 4.763, -1.558); force (0.0009, -0.0001, 0.0004)
H11: at (-5.540, -2.410, 0.231); force (0.0456, -0.0346, -0.0600)
H12: at (-4.942, -3.439, -3.437); force (-0.0025, 0.0016, 0.0016)
H13: at (-0.805, -5.278, -2.523); force (-0.0005, 0.0001, -0.0009)
H14: at (-0.213, -6.384, 2.051); force (0.0000, 0.0001, 0.0000)
H15: at (-0.688, 0.291, -0.353); force (0.0001, -0.0001, 0.0001)
H16: at (4.427, 2.321, 1.472); force (0.0002, 0.0000, 0.0001)
H17: at (4.576, 6.685, 0.883); force (0.0001, -0.0001, 0.0000)
H18: at (2.356, 8.394, -0.783); force (0.0000, -0.0001, 0.0000)

# C=C(/C=C\c1ccc(N)cc1)CF

C1: at (0.063, 7.188, 1.993); force (0.0001, 0.0004, -0.0001)
C2: at (0.080, 4.689, 1.578); force (-0.0003, -0.0001, -0.0001)
C3: at (0.434, 2.970, 3.717); force (0.0003, 0.0000, 0.0006)
C4: at (0.523, 0.434, 3.771); force (-0.0003, 0.0004, 0.0000)
C5: at (0.270, -1.325, 1.606); force (0.0002, -0.0006, -0.0006)
C6: at (2.387, -2.148, 0.267); force (-0.0003, 0.0001, 0.0001)
C7: at (2.161, -3.796, -1.761); force (0.0000, -0.0004, -0.0004)
C8: at (-0.208, -4.692, -2.500); force (-0.0018, -0.0005, 0.0013)
N9: at (-0.434, -6.437, -4.464); force (-0.0675, -0.0009, 0.0593)
C10: at (-2.333, -3.907, -1.146); force (0.0005, -0.0001, -0.0002)
C11: at (-2.087, -2.257, 0.877); force (-0.0005, 0.0005, 0.0006)
C12: at (-0.268, 3.665, -1.045); force (0.0001, 0.0003, -0.0003)
F13: at (-0.562, 5.619, -2.766); force (0.0000, -0.0002, 0.0001)
H14: at (0.311, 7.917, 3.885); force (0.0000, 0.0000, 0.0000)
H15: at (-0.194, 8.517, 0.470); force (0.0000, -0.0002, 0.0001)
H16: at (0.659, 3.935, 5.512); force (-0.0001, -0.0002, -0.0004)
H17: at (0.809, -0.434, 5.606); force (0.0001, 0.0000, 0.0002)
H18: at (4.238, -1.470, 0.808); force (0.0002, 0.0001, 0.0000)
H19: at (3.830, -4.404, -2.775); force (0.0001, 0.0000, 0.0002)
H20: at (-2.136, -6.451, -5.309); force (-0.0007, -0.0004, 0.0014)
H21: at (0.861, -6.376, -5.637); force (0.0694, 0.0019, -0.0616)
H22: at (-4.182, -4.599, -1.679); force (0.0001, -0.0001, 0.0000)
H23: at (-3.758, -1.664, 1.898); force (0.0004, -0.0001, -0.0003)
H24: at (1.361, 2.553, -1.636); force (0.0000, 0.0000, 0.0000)
H25: at (-1.940, 2.471, -1.165); force (0.0000, 0.0000, 0.0000)